Computed forces (±0.009 eV/Å), one bond to hydrogen stretched or pressed. Atoms in the order of the SMILES, hydrogens last

molecule	bond	relaxed length (Å)	length (Å)	force on H, away from its neighbour (eV/Å)	energy above the relaxed shape (eV)
CCCNC(=O)CP(=O)(O)O	C2–H16	1.092	1.419	-4.372	0.973
COc1ccc(/C=C/[C@@H]2C[C@H]2Cl)cc1	C7–H20	1.084	1.193	-2.689	0.160
CN(C)C/N=C/c1ccc([N+](=O)[O-])cc1	C8–H25	1.079	1.403	-4.869	1.054
O=CC(C=O)CCF	C7–H14	1.089	1.197	-2.633	0.158
N#CC/C=C/C=C\C=C/c1ccncc1	C6–H20	1.083	1.192	-2.736	0.164
CC(=O)[C@@H](O)[C@H](O)CC(C)C	C11–H26	1.090	1.418	-4.455	0.988